Electron affinities of radicals, computed (isolated molecules, 298.15 K, ±0.02 eV)

radical: anion, electron affinity (eV)
CNC(=O)[CH]O: CNC(=O)[CH-]O, 1.006
CN(CC1CC1)C(=O)[CH]C1CC1: CN(CC1CC1)C(=O)[CH-]C1CC1, 1.430
O=C(O)[C](Nc1ccco1)C1CCC1: O=C(O)[C-](Nc1ccco1)C1CCC1, 1.634
N#C[C](Cc1ccccc1)CC(F)F: N#C[C-](Cc1ccccc1)CC(F)F, 1.881
O=C(O)C([N]c1ccco1)C1CCC1: O=C(O)C([N-]c1ccco1)C1CCC1, 2.270
[CH2]S(=O)(=O)c1ccc2nc(OC)[nH]c2c1: [CH2-]S(=O)(=O)c1ccc2nc(OC)[nH]c2c1, 2.273
CNC(=O)C[O]: CNC(=O)C[O-], 2.540
[NH]c1ccnc(Br)c1: [NH-]c1ccnc(Br)c1, 2.684
CC(C)(C)CNC(=O)[CH]C=O: CC(C)(C)CNC(=O)[CH-]C=O, 2.915
C[N]C(=O)CO: C[N-]C(=O)CO, 3.019
CC(C)(C)C[N]C(=O)CC=O: CC(C)(C)C[N-]C(=O)CC=O, 3.175
[NH]C(=O)c1cc(Br)on1: [NH-]C(=O)c1cc(Br)on1, 3.491
COC1=Nc2ccc(S(C)(=O)=O)cc2[N]1: COc1nc2ccc(S(C)(=O)=O)cc2[n-]1, 3.585